**Bonds broken and formed (calculated, gas phase, 298.15 K, bond dissociation enthalpies in kcal/mol, ±0.5 kcal/mol)**

CCCNOC(C)=O + hydrogen chloride (Cl) -> CC(=O)ONCCCl + methane (C)
Broken: C-C in CCCNOC(C)=O 90.0, Cl-H in hydrogen chloride (Cl) 103.0
Formed: C-Cl in CC(=O)ONCCCl 84.8, C-H in methane (C) 104.7
ΔH = 193.0 - 189.5 = 3.5 kcal/mol

COCCNOC(C)=O + chloromethane (CCl) -> CCOC + CC(=O)ONCCl
Broken: C-C in COCCNOC(C)=O 83.2, C-Cl in chloromethane (CCl) 83.6
Formed: C-C in CCOC 87.2, C-Cl in CC(=O)ONCCl 82.4
ΔH = 166.8 - 169.6 = -2.8 kcal/mol

CC(C)CO + water (O) -> CC(C)(O)CO + hydrogen ([H][H])
Broken: C-H in CC(C)CO 97.1, O-H in water (O) 118.6
Formed: C-O in CC(C)(O)CO 97.9, H-H in hydrogen ([H][H]) 104.1
ΔH = 215.7 - 202.0 = 13.7 kcal/mol

CS(=O)(=O)CO + water (O) -> CS(=O)(=O)O + methanol (CO)
Broken: S-C in CS(=O)(=O)CO 68.9, O-H in water (O) 118.6
Formed: S-O in CS(=O)(=O)O 90.4, C-H in methanol (CO) 96.0
ΔH = 187.5 - 186.4 = 1.1 kcal/mol